Bond strengths (calculated, isolated molecules, 298.15 K, some bonds left out, machine-learned potential, ±0.4 kcal/mol)

ClC1CC=CCC1:

bond,radicals formed,bond dissociation enthalpy (kcal/mol)
C-H,ClC1C[CH]C=CC1 + [H],84.1
C-H,ClC1[CH]C=CCC1 + [H],84.3
C-Cl,[Cl] + [CH]1CC=CCC1,85.8
C-H,Cl[C]1CC=CCC1 + [H],96.5
C-H,ClC1[CH]CC=CC1 + [H],98.5
C-H,ClC1C[C]=CCC1 + [H],109.8
C-H,ClC1CC=[C]CC1 + [H],110.0

O=C1CCCC1:

bond,radicals formed,bond dissociation enthalpy (kcal/mol)
C-H,O=C1[CH]CCC1 + [H],91.8
C-H,O=C1C[CH]CC1 + [H],98.6

Sc1ccc(Cl)cn1:

bond,radicals formed,bond dissociation enthalpy (kcal/mol)
C-S,[SH] + Clc1cc[c]nc1,85.4
S-H,[S]c1ccc(Cl)cn1 + [H],85.7
C-Cl,Sc1cc[c]cn1 + [Cl],96.9
C-H,Sc1ccc(Cl)[c]n1 + [H],109.2
C-H,Sc1[c]cc(Cl)cn1 + [H],113.5
C-H,Sc1c[c]c(Cl)cn1 + [H],114.1

BrN1C=CNC=C1:

bond,radicals formed,bond dissociation enthalpy (kcal/mol)
Br-N,[Br] + C1=CNC=C[N]1,22.7
C-H,BrN1[C]=CNC=C1 + [H],110.4

O=CCC=CCBr:

bond,radicals formed,bond dissociation enthalpy (kcal/mol)
C-Br,[CH2]C=CCC=O + [Br],56.5
C-C,[CH]=O + [CH2]C=CCBr,67.5
C-H,O=C[CH]C=CCBr + [H],79.6
C-H,O=CCC=C[CH]Br + [H],86.8
C-H,O=[C]CC=CCBr + [H],89.3
C-C,[CH2]C=O + [CH]=CCBr,94.5
C-C,[CH]=CCC=O + [CH2]Br,101.3
C-H,O=CCC=[C]CBr + [H],108.4
C-H,O=CC[C]=CCBr + [H],109.7

Fc1snnc1C(F)F:

bond,radicals formed,bond dissociation enthalpy (kcal/mol)
C-H,F[C](F)c1nnsc1F + [H],98.3
C-C,Fc1[c]nns1 + F[CH]F,108.3
C-F,F[CH]c1nnsc1F + [F],109.3
C-F,[F] + FC(F)c1[c]snn1,121.5

NCC=NCS:

bond,radicals formed,bond dissociation enthalpy (kcal/mol)
C-S,[CH2]N=CCN + [SH],63.2
C-N,[N]=CCN + [CH2]S,68.8
C-N,[NH2] + [CH2]C=NCS,74.7
C-H,N[CH]C=NCS + [H],74.8
C-H,NCC=N[CH]S + [H],83.0
C-C,[CH2]N + [CH]=NCS,84.3
S-H,NCC=NC[S] + [H],87.4
C-H,NC[C]=NCS + [H],97.4
N-H,[NH]CC=NCS + [H],100.4

CN(C)C1CCNC1:

bond,radicals formed,bond dissociation enthalpy (kcal/mol)
C-N,C[N]C + [CH]1CCNC1,77.3
C-N,[CH3] + C[N]C1CCNC1,78.2
C-H,CN(C)C1C[CH]NC1 + [H],90.5
C-H,CN(C)[C]1CCNC1 + [H],91.0
C-H,CN(C)C1[CH]NCC1 + [H],91.2
N-H,CN(C)C1CC[N]C1 + [H],91.6
C-H,[CH2]N(C)C1CCNC1 + [H],92.5
C-H,CN(C)C1[CH]CNC1 + [H],98.6